Conformers, computed (gas phase, atoms numbered as in the SMILES, hydrogens last, machine-learned potential, ±0.004 eV)

O=[N+]([O-])[C@@H]1CCC[C@H](S)C1:

conformer	shape	ΔE (eV)
1	O1-N2-C4-C5 -118°; C7-C8-S9-H19 -63°; N2 on C4 equatorial; S9 on C8 equatorial	0.000
2	O1-N2-C4-C5 61°; C7-C8-S9-H19 61°; N2 on C4 equatorial; S9 on C8 equatorial	0.021
3	O1-N2-C4-C5 52°; C7-C8-S9-H19 172°	0.263
4	O1-N2-C4-C5 66°; C7-C8-S9-H19 66°	0.273
5	O1-N2-C4-C5 65°; C7-C8-S9-H19 -65°	0.288

C1CC(C[P@@H]C2CCC2)C1:

conformer	shape	ΔE (eV)
1	C2-C3-C4-P5 -179°; C3-C4-P5-C6 81°; C4-P5-C6-C7 160°	0.000
2	C2-C3-C4-P5 70°; C3-C4-P5-C6 -167°; C4-P5-C6-C7 162°	0.003
3	C2-C3-C4-P5 65°; C3-C4-P5-C6 75°; C4-P5-C6-C7 160°	0.009
4	C2-C3-C4-P5 176°; C3-C4-P5-C6 -169°; C4-P5-C6-C7 -179°	0.027
5	C2-C3-C4-P5 167°; C3-C4-P5-C6 76°; C4-P5-C6-C7 170°	0.028

Clc1cc(/N=N/c2nnsn2)c2c(n1)CCSC2:

conformer	shape	ΔE (eV)
1	C3-C4-N5-N6 19°; N5-N6-C7-N8 -164°	0.000
2	C3-C4-N5-N6 19°; N5-N6-C7-N8 -21°	0.004
3	C3-C4-N5-N6 -2°; N5-N6-C7-N8 171°	0.027
4	C3-C4-N5-N6 1°; N5-N6-C7-N8 -23°	0.034
5	C3-C4-N5-N6 -2°; N5-N6-C7-N8 -15°	0.036

COC[C@H]1C=C[C@@H](N(C)C)C=C1:

conformer	shape	ΔE (eV)
1	C1-O2-C3-C4 -178°; O2-C3-C4-C5 64°; C6-C7-N8-C9 56°	0.000
2	C1-O2-C3-C4 -177°; O2-C3-C4-C5 63°; C6-C7-N8-C9 -165°	0.001
3	C1-O2-C3-C4 180°; O2-C3-C4-C5 -63°; C6-C7-N8-C9 70°	0.027
4	C1-O2-C3-C4 79°; O2-C3-C4-C5 59°; C6-C7-N8-C9 57°	0.053
5	C1-O2-C3-C4 -99°; O2-C3-C4-C5 -59°; C6-C7-N8-C9 57°	0.095